**Reaction energies (computed, isolated molecules, 298.15 K, ±0.6 kcal/mol)**

{"reaction": "CC(C)(C)NC(=S)NCO ⇌ CC(C)(C)NC(=S)NC=O + hydrogen ([H][H])", "reaction_enthalpy_kcal_per_mol": 5.0, "delta_g_kcal_per_mol": -3.2}
{"reaction": "CC(C)(C)NC(=S)NCO + methane (C) ⇌ ethane (CC) + CC(C)NC(=S)NCO", "reaction_enthalpy_kcal_per_mol": 2.8, "delta_g_kcal_per_mol": 1.2}
{"reaction": "CC(C)NC(=S)NCC#N + water (O) ⇌ CC(C)NC(=S)NCC(N)=O", "reaction_enthalpy_kcal_per_mol": -23.2, "delta_g_kcal_per_mol": -12.1}
{"reaction": "CC(C)NC(=S)NCC#N + chlorine (ClCl) ⇌ CC(C)NC(=S)NC(Cl)C#N + hydrogen chloride (Cl)", "reaction_enthalpy_kcal_per_mol": -26.0, "delta_g_kcal_per_mol": -25.0}
{"reaction": "CC(C)NC(N)=S + methane (C) ⇌ ethane (CC) + CCNC(N)=S", "reaction_enthalpy_kcal_per_mol": 5.7, "delta_g_kcal_per_mol": 4.7}
{"reaction": "CC(C)NC(N)=S + chlorine (ClCl) ⇌ CC(CCl)NC(N)=S + hydrogen chloride (Cl)", "reaction_enthalpy_kcal_per_mol": -29.5, "delta_g_kcal_per_mol": -28.8}
{"reaction": "CCNC(=S)NC(=O)O + methylamine (CN) ⇌ CCNC(=S)NC(=O)NC + water (O)", "reaction_enthalpy_kcal_per_mol": -6.1, "delta_g_kcal_per_mol": -5.9}
{"reaction": "CCNC(=S)NC(=O)O + methanol (CO) ⇌ CCNC(=S)NC(=O)OC + water (O)", "reaction_enthalpy_kcal_per_mol": -5.0, "delta_g_kcal_per_mol": -3.8}